Proton affinities (calculated, gas phase, 298.15 K, from a machine-learned potential, ±0.6 kcal/mol):

**CC(=O)OCC(O)OC(C)=O**

| ion formed | atom | proton affinity (kcal/mol) |
| --- | --- | --- |
| CC(=O)OCC(O)OC(C)=[OH+] | O | 204.6 |
| CC(=O)OC(O)COC(C)=[OH+] | O | 203.2 |

**C#Cc1cccc(C(=O)NCC(=O)O)c1**

| ion formed | atom | proton affinity (kcal/mol) |
| --- | --- | --- |
| C#Cc1cccc(C(=[OH+])NCC(=O)O)c1 | O | 214.9 |